# Bonds broken and formed (calculated, isolated molecules, 298.15 K, bond dissociation enthalpies in kcal/mol, ±0.5 kcal/mol)

CC(=O)N1CC1C=O + hydrogen chloride (Cl) → chloromethane (CCl) + O=CC1CN1C=O: ΔH 14.8 kcal/mol
  broken: C-C in CC(=O)N1CC1C=O 90.0, Cl-H in hydrogen chloride (Cl) 103.0
  formed: C-Cl in chloromethane (CCl) 83.6, C-H in O=CC1CN1C=O 94.6

CC(=O)N1CC1CN + hydrogen peroxide (OO) → NCO + CC(=O)N1CC1O: ΔH -55.7 kcal/mol
  broken: C-C in CC(=O)N1CC1CN 90.7, O-O in hydrogen peroxide (OO) 50.1
  formed: C-O in NCO 92.4, C-O in CC(=O)N1CC1O 104.1